Distorted molecules, computed positions (bohr), relaxed positions (bohr), forces (hartree/bohr, ±0.00018) and work on the way back, half of force times distance (hartree). Atoms in the order of the SMILES, hydrogens last

## C1=CCN(c2ccccc2)C=C1

atom x y z x0 y0 z0 Fx Fy Fz work
C1 -0.604 6.118 -2.358 -0.487 6.093 -2.091 0.0424 0.0173 0.2004 0.0290
C2 0.202 5.644 0.329 0.088 5.652 0.336 -0.0655 0.0687 -0.0683 0.0038
C3 0.716 3.180 1.201 1.072 3.109 1.135 0.1229 -0.0013 -0.1067 0.0254
N4 -0.013 1.319 -0.552 0.046 1.139 -0.496 -0.0111 -0.0957 0.0350 0.0093
C5 0.045 -1.338 0.416 -0.047 -1.355 0.370 -0.0615 -0.0228 -0.0399 0.0039
C6 -1.778 -3.117 -1.006 -1.586 -3.130 -0.852 0.1976 -0.0370 0.2174 0.0359
C7 -1.686 -5.592 -0.125 -1.669 -5.612 -0.014 0.0521 0.0233 0.0692 0.0041
C8 -0.144 -6.390 2.191 -0.259 -6.376 2.071 -0.0345 0.0477 -0.0341 0.0044
C9 1.265 -4.531 3.648 1.242 -4.614 3.305 -0.0826 -0.1022 -0.0883 0.0203
C10 1.306 -2.297 2.659 1.364 -2.125 2.466 0.0328 0.1858 -0.0547 0.0222
C11 -0.184 1.743 -3.121 -0.159 1.665 -3.046 0.0027 -0.0194 0.0620 0.0031
C12 -0.630 4.084 -3.749 -0.340 4.054 -3.913 0.0093 -0.0221 -0.1916 0.0174
H13 -0.888 7.998 -2.615 -1.123 7.940 -2.690 -0.0135 0.0459 -0.0266 0.0013
H14 -0.041 7.159 1.736 -0.060 7.111 1.757 0.0085 -0.0055 -0.0113 -0.0001
H15 3.242 3.055 1.073 3.156 3.084 1.101 -0.0424 0.0059 0.0138 0.0021
H16 0.463 2.638 2.935 0.489 2.697 3.066 -0.0273 -0.0232 0.0984 0.0054
H17 -2.818 -2.695 -2.283 -2.764 -2.546 -2.414 -0.1264 0.0620 -0.1606 0.0117
H18 -2.928 -6.796 -1.011 -2.878 -6.948 -0.977 -0.0214 -0.0372 -0.0130 0.0021
H19 -0.498 -8.241 2.914 -0.347 -8.305 2.731 0.0045 -0.0098 0.0005 0.0006
H20 2.345 -5.235 4.981 2.351 -5.170 4.929 0.0497 -0.0214 0.0725 -0.0024
H21 2.611 -0.655 3.418 2.587 -0.804 3.429 -0.0244 -0.0393 -0.0059 0.0032
H22 0.042 0.198 -4.336 -0.191 0.047 -4.288 -0.0003 -0.0172 -0.0142 0.0010
H23 -0.473 4.342 -5.980 -0.483 4.397 -5.916 -0.0117 -0.0026 0.0460 0.0015

Sum of the work: 0.2052 hartree. Energy above the relaxed shape: 0.2134 hartree

## NC(=O)COC(=O)O

atom x y z x0 y0 z0 Fx Fy Fz work
N1 -0.405 -1.743 3.442 -0.589 -1.695 3.695 -0.4311 0.3083 0.3448 0.0907
C2 -1.413 0.778 2.837 -1.528 0.549 2.926 0.1007 -0.2110 -0.0556 0.0159
O3 -2.492 1.742 4.336 -2.846 1.915 4.215 -0.1219 0.1310 0.1519 0.0237
C4 -1.129 1.519 0.326 -0.863 1.364 0.267 0.3055 0.0201 0.1329 0.0352
O5 0.808 -0.416 -0.783 0.739 -0.487 -0.896 -0.0033 0.0063 -0.0400 0.0022
C6 1.250 -0.050 -3.327 1.349 0.026 -3.282 0.0023 0.0909 -0.0151 0.0032
O7 0.592 2.048 -4.437 0.682 1.835 -4.474 0.0254 -0.1063 0.0396 0.0117
O8 2.843 -1.882 -4.321 2.839 -1.828 -4.128 -0.0191 0.0469 -0.0543 -0.0039
H9 0.581 -2.516 2.768 0.488 -2.749 2.548 0.3751 -0.2969 -0.2573 0.0454
H10 -1.253 -2.358 5.649 -1.009 -2.290 5.444 0.0458 0.0263 -0.1006 0.0168
H11 -0.007 3.199 0.547 0.094 3.180 0.346 -0.0089 0.0186 -0.0216 0.0015
H12 -2.285 1.305 -0.763 -2.597 1.584 -0.816 -0.2502 -0.0169 -0.2079 0.0422
H13 3.223 -1.321 -6.296 3.243 -1.404 -5.850 -0.0202 -0.0173 0.0833 0.0191

Sum of the work: 0.3037 hartree. Energy above the relaxed shape: 0.2951 hartree